Car of single atoms of Be and O, Be13O13, calculated

Start (Å):
O (-5.90, -0.02, -0.05); Be (-4.23, -0.09, -0.05); O (-2.38, -0.05, -0.03); Be (-0.76, 0.02, -0.09); O (1.00, 0.02, -0.08); Be (2.86, 0.02, -0.17); O (4.66, 0.09, -0.02); Be (6.05, 0.39, -0.04); O (6.11, 2.07, 0.05); Be (4.72, 2.43, 0.03); O (2.88, 2.66, 0.04); Be (2.10, 4.24, -0.08); O (0.78, 4.76, -0.01); Be (-1.03, 4.87, -0.01); O (-2.56, 4.39, 0.03); Be (-3.45, 2.94, 0.07); O (-4.84, 2.32, 0.03); Be (-5.97, 1.82, 0.07); O (-1.84, -1.78, 0.10); Be (-5.35, -1.85, -0.06); O (-4.46, -3.40, -0.02); Be (-2.76, -3.24, 0.13); O (5.30, -1.70, 0.03); Be (1.95, -1.88, -0.00); O (2.79, -3.37, 0.03); Be (4.58, -3.19, -0.08)

Relaxed: Be13O13
Energy released: 908 kcal/mol, ±2%

---

House of single atoms of C, H, N and O, C4H4N4O4

Start (Å):
C -2.76 0.07 -0.07
N -1.47 -0.12 0.06
O -0.10 0.07 0.03
H 1.14 -0.01 -0.02
C 2.43 -0.07 -0.03
N 2.65 0.98 -0.06
O 2.74 2.25 0.09
H 2.62 3.59 -0.06
C 1.88 4.36 0.09
N 0.92 5.27 0.06
O 0.09 6.24 -0.01
H -0.71 5.61 0.05
C -1.66 4.68 0.01
N -2.58 3.75 -0.03
O -2.70 2.64 0.02
H -2.64 1.39 -0.02

Relaxed: 4 CHNO
Energy released: 1066 kJ/mol, ±2%

---

Ladder of single atoms of C and O, C8O9

Start (Å):
O (-0.00, 0.07, -0.00); C (0.19, 1.24, -0.07); O (-0.06, 2.41, 0.02); C (-0.08, 3.59, -0.02); O (-0.01, 4.87, -0.12); C (0.15, 6.00, -0.09); O (-0.05, 7.36, 0.06); C (2.49, 0.01, 0.01); O (2.49, 1.24, 0.06); C (2.53, 2.38, 0.11); O (2.47, 3.60, -0.09); C (2.50, 4.95, -0.00); O (2.50, 6.11, -0.07); C (2.56, 7.33, 0.07); O (1.23, 1.30, -0.03); C (1.25, 3.85, 0.03); O (1.30, 6.20, 0.11)

Relaxed: C5O5, CO2 (carbon dioxide) and 2 CO (carbon monoxide)
Energy released: 1714 kcal/mol, ±2%

Relaxed positions (Å):
O (0.61, 0.26, -1.01); C (0.49, 1.20, -0.33); O (-0.25, 2.28, -0.63); C (0.01, 3.56, -0.15); O (-0.85, 4.38, -0.19); C (-0.75, 7.21, 0.12); O (-1.89, 7.36, 0.27); C (4.22, -0.97, -0.76); O (3.69, -0.09, -0.30); C (1.99, 1.89, 1.38); O (2.31, 2.72, 0.28); C (1.98, 4.89, 0.75); O (3.61, 7.65, -0.88); C (3.50, 8.15, 0.13); O (0.96, 1.17, 1.03); C (1.40, 3.78, 0.28); O (0.40, 7.08, -0.03)

Heated to 2200 K, 1.5 ps at each temperature: C3O, 3 CO2 (carbon dioxide) and 2 CO (carbon monoxide)